Bond strengths (calculated, gas phase, 298.15 K, ±1.9 kJ/mol):

C=C(B(O)O)C1CC1

bond: radicals formed, bond dissociation enthalpy (kJ/mol)
C-B: C=[C]C1CC1 + O[B]O, 466.1
B-O: C=C([B]O)C1CC1 + [OH], 621.2
C-C: C=[C]B(O)O + [CH]1CC1, 429.5
C-H: [CH]=C(B(O)O)C1CC1 + [H], 459.7
O-H: C=C(B([O])O)C1CC1 + [H], 479.5
C-H: C=C(B(O)O)[C]1CC1 + [H], 394.1
C-H: C=C(B(O)O)C1[CH]C1 + [H], 454.4

C=C(Br)C1CC1

C-Br: C=[C]C1CC1 + [Br], 326.4
C-C: C=[C]Br + [CH]1CC1, 458.4
C-H: [CH]=C(Br)C1CC1 + [H], 460.8
C-H: C=C(Br)[C]1CC1 + [H], 403.5
C-H: C=C(Br)C1[CH]C1 + [H], 455.7

C=C(C#N)C1CC1

C-C: C=[C]C1CC1 + [C]#N, 535.9
C-C: C=[C]C#N + [CH]1CC1, 444.3
C-H: [CH]=C(C#N)C1CC1 + [H], 468.9
C-H: C=C(C#N)[C]1CC1 + [H], 402.3
C-H: C=C(C#N)C1[CH]C1 + [H], 454.9

C=C(C(C)=O)C1CC1

C-C: C=[C]C1CC1 + C[C]=O, 384.2
C-C: C=C([C]=O)C1CC1 + [CH3], 350.1
C-C: C=[C]C(C)=O + [CH]1CC1, 453.3
C-H: [CH]=C(C(C)=O)C1CC1 + [H], 463.8
C-H: [CH2]C(=O)C(=C)C1CC1 + [H], 405.0
C-H: C=C([C]1CC1)C(C)=O + [H], 399.6
C-H: C=C(C(C)=O)C1[CH]C1 + [H], 453.2

C=C(C)C(=C)C1CC1

C-C: C=[C]C(=C)C1CC1 + [CH3], 385.0
C-C: C=[C]C + C=[C]C1CC1, 454.7
C-C: C=[C]C(=C)C + [CH]1CC1, 424.9
C-H: [CH]=C(C)C(=C)C1CC1 + [H], 469.7
C-H: [CH2]C(=C)C(=C)C1CC1 + [H], 381.3
C-H: [CH]=C(C(=C)C)C1CC1 + [H], 467.1
C-H: C=C(C)C(=C)[C]1CC1 + [H], 408.3
C-H: C=C(C)C(=C)C1[CH]C1 + [H], 454.3

C=C(C1CC1)C(C)(C)C

C-C: C=[C]C(C)(C)C + [CH]1CC1, 442.3
C-C: C=[C]C1CC1 + C[C](C)C, 386.9
C-C: C=C([C](C)C)C1CC1 + [CH3], 309.3
C-H: [CH]=C(C1CC1)C(C)(C)C + [H], 463.1
C-H: C=C([C]1CC1)C(C)(C)C + [H], 398.0
C-H: C=C(C1[CH]C1)C(C)(C)C + [H], 452.7
C-H: [CH2]C(C)(C)C(=C)C1CC1 + [H], 425.8

C=C(C1CC1)C1CC1

C-C: C=[C]C1CC1 + [CH]1CC1, 445.9
C-H: [CH]=C(C1CC1)C1CC1 + [H], 468.6
C-H: C=C([C]1CC1)C1CC1 + [H], 400.0
C-H: C=C(C1[CH]C1)C1CC1 + [H], 455.8

C=C(C1CC1)C1CO1

C-C: C=[C]C1CO1 + [CH]1CC1, 456.0
C-C: C=[C]C1CC1 + [CH]1CO1, 435.1
C-H: [CH]=C(C1CC1)C1CO1 + [H], 472.3
C-H: C=C([C]1CC1)C1CO1 + [H], 400.0
C-H: C=C(C1[CH]C1)C1CO1 + [H], 455.8
C-H: C=C([C]1CO1)C1CC1 + [H], 397.1
C-H: C=C(C1CC1)C1[CH]O1 + [H], 435.3